Computed bond dissociation enthalpies (isolated molecules, 298.15 K, some bonds left out, machine-learned potential, ±3 kJ/mol)

CCOC(NO)c1nc(C#N)nc(Oc2cc(F)ncc2O)n1:

bond	radicals formed	bond dissociation enthalpy (kJ/mol)
C-F	CCOC(NO)c1nc(C#N)nc(Oc2c[c]ncc2O)n1 + fluorine atom, [F]	527
C-C	CCOC(NO)c1n[c]nc(Oc2cc(F)ncc2O)n1 + [C]#N	511
C-H	CCOC(NO)c1nc(C#N)nc(Oc2[c]c(F)ncc2O)n1 + hydrogen atom, [H]	483
C-O	CCOC(NO)c1nc(C#N)nc(Oc2[c]cnc(F)c2)n1 + hydroxyl radical, [OH]	477
C-H	CCOC(NO)c1nc(C#N)nc(Oc2cc(F)n[c]c2O)n1 + hydrogen atom, [H]	460
C-O	CCOC(NO)c1nc([O])nc(C#N)n1 + Oc1[c]cc(F)nc1	439
C-H	[CH2]COC(NO)c1nc(C#N)nc(Oc2cc(F)ncc2O)n1 + hydrogen atom, [H]	431
C-C	CCO[CH]NO + N#Cc1n[c]nc(Oc2cc(F)ncc2O)n1	412
C-H	C[CH]OC(NO)c1nc(C#N)nc(Oc2cc(F)ncc2O)n1 + hydrogen atom, [H]	405
C-C	methyl radical, [CH3] + [CH2]OC(NO)c1nc(C#N)nc(Oc2cc(F)ncc2O)n1	381
C-O	ethyl radical, [CH2]C + N#Cc1nc(Oc2cc(F)ncc2O)nc(C([O])NO)n1	379
O-H	CCOC(NO)c1nc(C#N)nc(Oc2cc(F)ncc2[O])n1 + hydrogen atom, [H]	371
N-H	CCOC([N]O)c1nc(C#N)nc(Oc2cc(F)ncc2O)n1 + hydrogen atom, [H]	362
C-O	CCOC(NO)c1n[c]nc(C#N)n1 + [O]c1cc(F)ncc1O	345
O-H	CCOC(N[O])c1nc(C#N)nc(Oc2cc(F)ncc2O)n1 + hydrogen atom, [H]	323
C-H	CCO[C](NO)c1nc(C#N)nc(Oc2cc(F)ncc2O)n1 + hydrogen atom, [H]	320
C-O	CC[O] + N#Cc1nc([CH]NO)nc(Oc2cc(F)ncc2O)n1	283
N-O	CCOC([NH])c1nc(C#N)nc(Oc2cc(F)ncc2O)n1 + hydroxyl radical, [OH]	273
C-N	CCO[CH]c1nc(C#N)nc(Oc2cc(F)ncc2O)n1 + [NH]O	236

CCOC(O)C1(N)CCCCC1(CO)S(C)(=O)=O:

bond	radicals formed	bond dissociation enthalpy (kJ/mol)
O-H	CCOC(O)C1(N)CCCCC1(C[O])S(C)(=O)=O + hydrogen atom, [H]	448
O-H	CCOC([O])C1(N)CCCCC1(CO)S(C)(=O)=O + hydrogen atom, [H]	445
C-H	[CH2]S(=O)(=O)C1(CO)CCCCC1(N)C(O)OCC + hydrogen atom, [H]	436
C-H	[CH2]COC(O)C1(N)CCCCC1(CO)S(C)(=O)=O + hydrogen atom, [H]	427
N-H	CCOC(O)C1([NH])CCCCC1(CO)S(C)(=O)=O + hydrogen atom, [H]	419
C-H	CCOC(O)C1(N)CC[CH]CC1(CO)S(C)(=O)=O + hydrogen atom, [H]	418
C-H	CCOC(O)C1(N)C[CH]CCC1(CO)S(C)(=O)=O + hydrogen atom, [H]	416
C-H	CCOC(O)C1(N)[CH]CCCC1(CO)S(C)(=O)=O + hydrogen atom, [H]	411
C-O	CCO[CH]C1(N)CCCCC1(CO)S(C)(=O)=O + hydroxyl radical, [OH]	409
C-H	C[CH]OC(O)C1(N)CCCCC1(CO)S(C)(=O)=O + hydrogen atom, [H]	404
C-O	[CH2]C1(S(C)(=O)=O)CCCCC1(N)C(O)OCC + hydroxyl radical, [OH]	391
C-H	CCO[C](O)C1(N)CCCCC1(CO)S(C)(=O)=O + hydrogen atom, [H]	388
C-H	CCOC(O)C1(N)CCCCC1([CH]O)S(C)(=O)=O + hydrogen atom, [H]	384
C-C	methyl radical, [CH3] + [CH2]OC(O)C1(N)CCCCC1(CO)S(C)(=O)=O	369
C-O	ethyl radical, [CH2]C + CS(=O)(=O)C1(CO)CCCCC1(N)C([O])O	367
C-O	CC[O] + CS(=O)(=O)C1(CO)CCCCC1(N)[CH]O	359
C-C	CCO[CH]O + CS(=O)(=O)C1(CO)CCCC[C]1N	316
C-S	CCOC(O)C1(N)CCCCC1(CO)[S](=O)=O + methyl radical, [CH3]	281
C-S	CCOC(O)C1(N)CCCC[C]1CO + C[S](=O)=O	274

CCOC(OC1(C#N)CC1N(C)C)B(O)O:

bond	radicals formed	bond dissociation enthalpy (kJ/mol)
B-O	CCOC([B]O)OC1(C#N)CC1N(C)C + hydroxyl radical, [OH]	647
C-C	CCOC(O[C]1CC1N(C)C)B(O)O + [C]#N	521
O-H	CCOC(OC1(C#N)CC1N(C)C)B([O])O + hydrogen atom, [H]	501
C-H	CCOC(OC1(C#N)[CH]C1N(C)C)B(O)O + hydrogen atom, [H]	471
C-H	[CH2]COC(OC1(C#N)CC1N(C)C)B(O)O + hydrogen atom, [H]	434
C-B	CCO[CH]OC1(C#N)CC1N(C)C + O[B]O	421
C-H	CCOC(OC1(C#N)C[C]1N(C)C)B(O)O + hydrogen atom, [H]	416
C-H	C[CH]OC(OC1(C#N)CC1N(C)C)B(O)O + hydrogen atom, [H]	411
C-H	[CH2]N(C)C1CC1(C#N)OC(OCC)B(O)O + hydrogen atom, [H]	395
C-N	CCOC(OC1(C#N)[CH]C1)B(O)O + C[N]C	386
C-C	methyl radical, [CH3] + [CH2]OC(OC1(C#N)CC1N(C)C)B(O)O	381
C-H	CCO[C](OC1(C#N)CC1N(C)C)B(O)O + hydrogen atom, [H]	369
C-O	CC[O] + CN(C)C1CC1(C#N)O[CH]B(O)O	346
C-O	CCOC([O])B(O)O + CN(C)C1C[C]1C#N	343
C-N	CCOC(OC1(C#N)CC1[N]C)B(O)O + methyl radical, [CH3]	329
C-O	ethyl radical, [CH2]C + CN(C)C1CC1(C#N)OC([O])B(O)O	321